# Computed conformers (isolated molecules, atoms numbered as in the SMILES, hydrogens last, from a machine-learned potential, ±0.4 kJ/mol)

## C[C@H]1CCCCC[C@H]2CSCC[C@]21S(N)(=O)=O

conformer: shape, ΔE (kJ/mol)
1: C12-C13-S14-N15 -75°; C13-S14-N15-H39 126°, 0.0
2: C12-C13-S14-N15 163°; C13-S14-N15-H39 129°, 2.0
3: C12-C13-S14-N15 43°; C13-S14-N15-H39 111°, 2.2
4: C12-C13-S14-N15 165°; C13-S14-N15-H39 128°, 4.7

## C[C@H]1CCCCC[C@H]2CSCC[C@@]21S(N)(=O)=O

1: C12-C13-S14-N15 -40°; C13-S14-N15-H39 117°, 0.0
2: C12-C13-S14-N15 78°; C13-S14-N15-H39 109°, 3.2
3: C12-C13-S14-N15 -160°; C13-S14-N15-H39 -118°, 7.8
4: C12-C13-S14-N15 -41°; C13-S14-N15-H39 -113°, 11.2